Conformers, calculated (gas phase, atoms numbered as in the SMILES, hydrogens last, from a machine-learned potential, ±0.1 kcal/mol):

CC(=O)O[C@H](O)[C@H](O)CN(C)C

conformer: shape | relative energy (kcal/mol)
- 1: C1-C2-O4-C5 -179°; C2-O4-C5-O6 -66°; O4-C5-O6-H17 75°; O4-C5-C7-O8 -163°; C5-C7-O8-H19 -151°; hydrogen bond O6-H···O3 2.19 Å; hydrogen bond O8-H···N10 2.11 Å | 0.00
- 2: C1-C2-O4-C5 176°; C2-O4-C5-O6 -84°; O4-C5-O6-H17 -73°; O4-C5-C7-O8 178°; C5-C7-O8-H19 -30°; hydrogen bond O6-H···N10 1.86 Å; hydrogen bond O8-H···O6 2.22 Å | 0.41
- 3: C1-C2-O4-C5 172°; C2-O4-C5-O6 -159°; O4-C5-O6-H17 -103°; O4-C5-C7-O8 -96°; C5-C7-O8-H19 44°; hydrogen bond O6-H···N10 1.83 Å; hydrogen bond O8-H···O3 1.88 Å | 0.47
- 4: C1-C2-O4-C5 176°; C2-O4-C5-O6 -154°; O4-C5-O6-H17 -75°; O4-C5-C7-O8 176°; C5-C7-O8-H19 -31°; hydrogen bond O6-H···N10 1.85 Å; hydrogen bond O8-H···O6 2.22 Å | 0.68
- 5: C1-C2-O4-C5 -178°; C2-O4-C5-O6 -67°; O4-C5-O6-H17 74°; O4-C5-C7-O8 -55°; C5-C7-O8-H19 55°; hydrogen bond O6-H···O3 2.18 Å | 1.10

CC(=O)O[C@H](O)[C@@H](O)CN(C)C

- 1: C1-C2-O4-C5 -175°; C2-O4-C5-O6 -67°; O4-C5-O6-H17 70°; O4-C5-C7-O8 -67°; C5-C7-O8-H19 152°; hydrogen bond O6-H···O3 2.13 Å; hydrogen bond O8-H···N10 2.12 Å | 0.00
- 2: C1-C2-O4-C5 -172°; C2-O4-C5-O6 68°; O4-C5-O6-H17 -103°; O4-C5-C7-O8 96°; C5-C7-O8-H19 -66°; hydrogen bond O6-H···O8 2.01 Å; hydrogen bond O8-H···O3 1.84 Å | 1.32
- 3: C1-C2-O4-C5 179°; C2-O4-C5-O6 -67°; O4-C5-O6-H17 76°; O4-C5-C7-O8 -171°; C5-C7-O8-H19 149°; hydrogen bond O6-H···O3 2.22 Å; hydrogen bond O8-H···N10 2.07 Å | 1.38
- 4: C1-C2-O4-C5 174°; C2-O4-C5-O6 -137°; O4-C5-O6-H17 -157°; O4-C5-C7-O8 167°; C5-C7-O8-H19 149°; hydrogen bond O6-H···O8 2.13 Å; hydrogen bond O8-H···N10 2.08 Å | 3.20
- 5: C1-C2-O4-C5 -177°; C2-O4-C5-O6 56°; O4-C5-O6-H17 -71°; O4-C5-C7-O8 -165°; C5-C7-O8-H19 149°; hydrogen bond O6-H···O3 2.14 Å; hydrogen bond O8-H···N10 2.07 Å | 3.25